**Reaction enthalpies from bond strengths, calculated (isolated molecules, 298.15 K, bond dissociation enthalpies in kJ/mol, machine-learned potential, ±2 kJ/mol)**

Fc1ccc2ccc(Br)cc2n1 + CCl → CBr + Fc1ccc2ccc(Cl)cc2n1; broken Br-C in Fc1ccc2ccc(Br)cc2n1 342.4, C-Cl in CCl 349.7; formed Br-C in CBr 293.5, C-Cl in Fc1ccc2ccc(Cl)cc2n1 404.5; ΔH 692.1 - 698.0 = -5.9 kJ/mol

CN(C)c1ccncc1[N+](=O)[O-] + Br → O=[N+]([O-])c1cnccc1Br + CNC; broken C-N in CN(C)c1ccncc1[N+](=O)[O-] 402.0, Br-H in Br 364.7; formed C-Br in O=[N+]([O-])c1cnccc1Br 325.4, N-H in CNC 392.6; ΔH 766.7 - 718.0 = 48.7 kJ/mol